Conformers, calculated (gas phase, atoms numbered as in the SMILES, hydrogens last, ±0.004 eV):

**O=C(c1coc2c3c(ccc12)NCOC3)[C@H](O)Cc1ccncc1**

conformer	shape	energy above the lowest (eV)
1	O1-C2-C3-C4 -166°; O1-C2-C16-O17 10°; C2-C16-O17-H34 -9°; C2-C16-C18-C19 52°; C16-C18-C19-C20 80°; hydrogen bond O17-H···O1 1.97 Å	0.000
2	O1-C2-C3-C4 -169°; O1-C2-C16-O17 29°; C2-C16-O17-H34 -24°; C2-C16-C18-C19 -65°; C16-C18-C19-C20 -82°; hydrogen bond O17-H···O1 2.06 Å	0.006
3	O1-C2-C3-C4 -172°; O1-C2-C16-O17 16°; C2-C16-O17-H34 -13°; C2-C16-C18-C19 -169°; C16-C18-C19-C20 109°; hydrogen bond O17-H···O1 1.98 Å	0.048
4	O1-C2-C3-C4 -168°; O1-C2-C16-O17 11°; C2-C16-O17-H34 -10°; C2-C16-C18-C19 54°; C16-C18-C19-C20 -97°; hydrogen bond O17-H···O1 1.97 Å	0.071
5	O1-C2-C3-C4 -166°; O1-C2-C16-O17 10°; C2-C16-O17-H34 -8°; C2-C16-C18-C19 49°; C16-C18-C19-C20 77°; hydrogen bond O17-H···O1 1.96 Å	0.072

**O=C(c1cocn1)[C@H](NO)[C@H]1CCSS1**

conformer	shape	energy above the lowest (eV)
1	O1-C2-C3-C4 -3°; O1-C2-C8-N9 -122°; C2-C8-N9-O10 50°; C8-N9-O10-H20 119°; C2-C8-C11-C12 -170°; hydrogen bond N9-H···N7 2.27 Å	0.000
2	O1-C2-C3-C4 10°; O1-C2-C8-N9 -153°; C2-C8-N9-O10 54°; C8-N9-O10-H20 122°; C2-C8-C11-C12 -50°; hydrogen bond N9-H···N7 2.17 Å	0.006
3	O1-C2-C3-C4 2°; O1-C2-C8-N9 -151°; C2-C8-N9-O10 -94°; C8-N9-O10-H20 94°; C2-C8-C11-C12 -74°; hydrogen bond O10-H···N7 1.89 Å	0.018
4	O1-C2-C3-C4 4°; O1-C2-C8-N9 -145°; C2-C8-N9-O10 50°; C8-N9-O10-H20 122°; C2-C8-C11-C12 -67°; hydrogen bond N9-H···N7 2.18 Å	0.027
5	O1-C2-C3-C4 -5°; O1-C2-C8-N9 128°; C2-C8-N9-O10 172°; C8-N9-O10-H20 115°; C2-C8-C11-C12 -54°; hydrogen bond N9-H···N7 2.14 Å	0.094

**O=C(c1cocn1)[C@H](NO)[C@@H]1CCSS1**

conformer	shape	energy above the lowest (eV)
1	O1-C2-C3-C4 -5°; O1-C2-C8-N9 123°; C2-C8-N9-O10 -34°; C8-N9-O10-H20 -90°; C2-C8-C11-C12 -171°	0.000
2	O1-C2-C3-C4 5°; O1-C2-C8-N9 9°; C2-C8-N9-O10 60°; C8-N9-O10-H20 -67°; C2-C8-C11-C12 -179°; hydrogen bond O10-H···O1 2.13 Å	0.023
3	O1-C2-C3-C4 16°; O1-C2-C8-N9 40°; C2-C8-N9-O10 -168°; C8-N9-O10-H20 -123°; C2-C8-C11-C12 63°	0.059
4	O1-C2-C3-C4 -4°; O1-C2-C8-N9 45°; C2-C8-N9-O10 63°; C8-N9-O10-H20 -119°; C2-C8-C11-C12 -65°	0.073
5	O1-C2-C3-C4 0°; O1-C2-C8-N9 27°; C2-C8-N9-O10 170°; C8-N9-O10-H20 -128°; C2-C8-C11-C12 -164°	0.146

**O=C(c1cocn1)[C@H]1CC[C@H]2SCN[C@H]21**

conformer	shape	energy above the lowest (eV)
1	O1-C2-C3-C4 -1°; O1-C2-C8-C9 -12°	0.000
2	O1-C2-C3-C4 -3°; O1-C2-C8-C9 -13°	0.039
3	O1-C2-C3-C4 -2°; O1-C2-C8-C9 -12°	0.124
4	O1-C2-C3-C4 -4°; O1-C2-C8-C9 138°; hydrogen bond N14-H···N7 2.16 Å	0.150
5	O1-C2-C3-C4 -5°; O1-C2-C8-C9 134°; hydrogen bond N14-H···N7 2.15 Å	0.177